**Geometry and vibrations (computed, isolated molecules, Å, at the energy minimum)**

**O=S(=O)([C@H]1CC[C@H]2CNC[C@@H]2C1)[C@@H]1Cc2ncnnc21, C13H18N4O2S**

38
O=S(=O)([C@H]1CC[C@H]2CNC[C@@H]2C1)[C@@H]1Cc2ncnnc21
O -2.35 0.19 0.06
S -1.15 -0.40 0.57
O -0.91 -1.80 0.37
C 0.24 0.59 0.03
C 1.59 0.03 0.50
C 2.11 -1.16 -0.31
C 2.07 -0.81 -1.79
C 2.44 -1.88 -2.80
N 1.84 -1.38 -4.06
C 0.84 -0.35 -3.74
C 0.66 -0.44 -2.23
C 0.17 0.79 -1.49
C -1.17 -0.14 2.34
C -2.57 -0.54 2.96
C -2.71 0.93 3.31
N -3.52 1.78 3.88
C -2.96 3.02 3.83
N -1.79 3.40 3.32
N -0.98 2.48 2.74
C -1.48 1.27 2.77
H 0.05 1.54 0.53
H 1.55 -0.23 1.56
H 2.31 0.85 0.42
H 1.49 -2.04 -0.13
H 3.12 -1.40 0.01
H 2.71 0.06 -1.96
H 3.52 -2.00 -2.91
H 2.01 -2.84 -2.49
H 1.42 -2.14 -4.57
H 1.22 0.64 -4.01
H -0.09 -0.52 -4.29
H 0.01 -1.29 -2.00
H 0.81 1.64 -1.74
H -0.85 1.06 -1.77
H -0.30 -0.62 2.79
H -2.51 -1.22 3.80
H -3.29 -0.90 2.23
H -3.53 3.83 4.27

Frequencies (harmonic, cm-1): 18, 34, 60, 70, 84, 97, 126, 185, 206, 233, 243, 259, 281, 301, 303, 327, 338, 403, 445, 472, 480, 493, 514, 537, 565, 598, 609, 660, 705, 744, 746, 750, 771, 810, 820, 863, 867, 921, 928, 936, 944, 956, 959, 968, 970, 985, 994, 1076, 1082, 1101, 1106, 1117, 1125, 1134, 1147, 1157, 1166, 1177, 1191, 1198, 1201, 1216, 1226, 1233, 1240, 1271, 1275, 1292, 1322, 1326, 1334, 1345, 1357, 1367, 1370, 1373, 1381, 1390, 1419, 1424, 1428, 1449, 1452, 1485, 1494, 1502, 1522, 1530, 1610, 1643, 2983, 3003, 3008, 3025, 3034, 3038, 3047, 3052, 3074, 3079, 3090, 3093, 3099, 3102, 3132, 3159, 3213, 3576
Zero-point energy: 196.8 kcal/mol
Entropy at 298.15 K (vibrations below 60 cm^-1 counted as 60): 554.2 J/(mol K)
Rotational constants (GHz): 0.908, 0.167, 0.163

**C#C[C@H]1CC[C@@H](F)[C@@H](C(=O)Nc2cncc(OC)n2)C1, C14H16FN3O2**

36
C#C[C@H]1CC[C@@H](F)[C@@H](C(=O)Nc2cncc(OC)n2)C1
C -4.14 -0.01 4.60
C -3.63 0.25 3.54
C -2.99 0.57 2.27
C -2.76 2.08 2.13
C -2.10 2.40 0.79
C -0.81 1.63 0.60
F 0.12 2.07 1.54
C -1.00 0.13 0.78
C 0.32 -0.61 0.65
O 0.86 -1.17 1.58
N 0.85 -0.57 -0.62
C 2.04 -1.12 -1.08
C 2.98 -1.77 -0.28
N 4.10 -2.26 -0.82
C 4.29 -2.11 -2.12
C 3.33 -1.45 -2.91
O 3.58 -1.33 -4.22
C 2.59 -0.67 -5.00
N 2.22 -0.96 -2.40
C -1.66 -0.18 2.12
H -4.59 -0.23 5.54
H -3.66 0.25 1.46
H -2.12 2.41 2.95
H -3.71 2.60 2.22
H -1.89 3.47 0.71
H -2.78 2.14 -0.03
H -0.38 1.85 -0.38
H -1.66 -0.20 -0.03
H 0.31 -0.13 -1.35
H 2.83 -1.89 0.78
H 5.19 -2.50 -2.57
H 1.64 -1.19 -4.94
H 2.45 0.35 -4.65
H 2.97 -0.68 -6.01
H -0.98 0.11 2.93
H -1.82 -1.26 2.21

Frequencies (harmonic, cm-1): 15, 34, 49, 66, 82, 104, 112, 122, 168, 182, 185, 202, 222, 230, 271, 282, 287, 356, 374, 398, 436, 467, 485, 502, 511, 529, 574, 612, 632, 648, 651, 651, 679, 709, 754, 767, 794, 830, 865, 886, 910, 937, 939, 954, 963, 993, 1020, 1029, 1066, 1080, 1083, 1093, 1128, 1148, 1168, 1174, 1185, 1207, 1222, 1225, 1236, 1278, 1287, 1296, 1324, 1326, 1353, 1372, 1375, 1380, 1391, 1402, 1419, 1441, 1449, 1480, 1490, 1494, 1497, 1504, 1510, 1566, 1602, 1637, 1772, 2173, 3004, 3015, 3033, 3054, 3054, 3058, 3075, 3097, 3109, 3124, 3131, 3173, 3202, 3264, 3463, 3618
Zero-point energy: 181.2 kcal/mol
Entropy at 298.15 K (vibrations below 60 cm^-1 counted as 60): 583.1 J/(mol K)
Rotational constants (GHz): 0.846, 0.138, 0.128

**F[C@H]1CC[C@]2(OCN3CCCO[C@H]4CCN[C@H]4C3)CCC[C@H]2C1, C18H31FN2O2**

54
F[C@H]1CC[C@]2(OCN3CCCO[C@H]4CCN[C@H]4C3)CCC[C@H]2C1
F 4.72 -0.46 -1.63
C 4.10 -1.17 -0.61
C 3.89 -0.24 0.57
C 3.13 -0.94 1.70
C 1.82 -1.50 1.17
O 1.01 -0.46 0.61
C 0.65 0.62 1.48
N -0.34 1.44 0.87
C 0.16 2.19 -0.28
C 0.04 1.51 -1.66
C -1.17 1.92 -2.48
O -2.43 1.54 -1.94
C -2.90 2.36 -0.87
C -4.40 2.52 -1.03
C -4.93 1.18 -0.54
N -4.03 0.83 0.58
C -2.80 1.64 0.48
C -1.60 0.73 0.68
C 0.98 -2.37 2.10
C 0.05 -3.14 1.14
C 0.72 -3.07 -0.26
C 2.09 -2.46 0.01
C 2.81 -1.77 -1.13
H 4.79 -1.97 -0.33
H 4.85 0.13 0.91
H 3.31 0.62 0.22
H 3.73 -1.77 2.09
H 2.97 -0.25 2.54
H 1.54 1.23 1.68
H 0.26 0.23 2.42
H -0.34 3.16 -0.32
H 1.21 2.40 -0.08
H 0.08 0.43 -1.54
H 0.92 1.79 -2.25
H -1.16 3.01 -2.63
H -1.12 1.45 -3.46
H -2.37 3.31 -0.88
H -4.74 3.33 -0.37
H -4.68 2.76 -2.05
H -5.96 1.25 -0.19
H -4.88 0.45 -1.35
H -3.80 -0.15 0.53
H -2.80 2.40 1.27
H -1.56 0.02 -0.15
H -1.78 0.16 1.60
H 1.65 -3.06 2.62
H 0.44 -1.81 2.86
H -0.10 -4.16 1.47
H -0.94 -2.67 1.11
H 0.15 -2.43 -0.92
H 0.80 -4.05 -0.73
H 2.75 -3.24 0.42
H 3.03 -2.47 -1.94
H 2.18 -0.97 -1.53

Frequencies (harmonic, cm-1): 10, 26, 38, 58, 76, 95, 117, 136, 155, 166, 181, 206, 219, 240, 260, 273, 295, 306, 332, 340, 355, 366, 393, 421, 433, 464, 478, 500, 507, 519, 528, 553, 599, 629, 650, 661, 726, 752, 770, 784, 788, 829, 850, 861, 875, 880, 889, 911, 917, 936, 941, 957, 966, 981, 991, 994, 1013, 1024, 1025, 1033, 1045, 1054, 1068, 1072, 1084, 1095, 1111, 1117, 1126, 1130, 1140, 1149, 1160, 1170, 1171, 1193, 1200, 1208, 1211, 1222, 1227, 1238, 1252, 1260, 1274, 1277, 1289, 1296, 1300, 1313, 1316, 1318, 1333, 1336, 1338, 1349, 1355, 1364, 1367, 1370, 1379, 1382, 1388, 1398, 1399, 1404, 1410, 1411, 1417, 1424, 1431, 1472, 1478, 1482, 1484, 1488, 1493, 1499, 1501, 1504, 1506, 1511, 1517, 1530, 1531, 2984, 2998, 2998, 3015, 3016, 3026, 3031, 3031, 3036, 3036, 3049, 3050, 3052, 3052, 3056, 3058, 3063, 3064, 3069, 3083, 3085, 3085, 3088, 3096, 3101, 3104, 3106, 3107, 3120, 3129, 3541
Zero-point energy: 305.8 kcal/mol
Entropy at 298.15 K (vibrations below 60 cm^-1 counted as 60): 618.3 J/(mol K)
Rotational constants (GHz): 0.471, 0.152, 0.136

**F[C@H]1CC[C@]2(OCN3CCCO[C@H]4CCN[C@@H]4C3)CCC[C@H]2C1, C18H31FN2O2**

54
F[C@H]1CC[C@]2(OCN3CCCO[C@H]4CCN[C@@H]4C3)CCC[C@H]2C1
F -0.66 3.09 3.67
C 0.14 1.97 3.47
C -0.73 0.73 3.53
C 0.11 -0.53 3.28
C 0.82 -0.43 1.94
O -0.11 -0.30 0.86
C -1.13 -1.32 0.77
N -1.51 -1.59 -0.56
C -0.48 -2.33 -1.31
C -0.75 -2.55 -2.80
C -0.14 -1.54 -3.76
O -0.74 -0.26 -3.81
C -0.58 0.49 -2.62
C -0.23 1.95 -2.87
C -0.77 2.66 -1.60
N -1.57 1.67 -0.84
C -1.87 0.62 -1.81
C -2.41 -0.67 -1.22
C 1.85 -1.50 1.59
C 2.76 -0.82 0.53
C 2.46 0.70 0.61
C 1.68 0.84 1.91
C 0.86 2.10 2.14
H 0.87 1.96 4.28
H -1.51 0.82 2.78
H -1.21 0.68 4.51
H 0.87 -0.64 4.06
H -0.52 -1.42 3.33
H -0.74 -2.23 1.22
H -2.01 -0.98 1.33
H -0.40 -3.31 -0.82
H 0.50 -1.85 -1.20
H -1.82 -2.66 -2.99
H -0.30 -3.51 -3.06
H 0.93 -1.43 -3.52
H -0.22 -1.93 -4.77
H 0.18 0.04 -1.98
H -0.76 2.29 -3.76
H 0.84 2.11 -3.03
H 0.04 3.04 -0.97
H -1.39 3.51 -1.87
H -0.97 1.25 -0.14
H -2.64 1.00 -2.50
H -3.19 -0.41 -0.49
H -2.92 -1.21 -2.02
H 1.39 -2.42 1.22
H 2.43 -1.75 2.48
H 3.81 -1.03 0.73
H 2.55 -1.20 -0.47
H 1.84 1.01 -0.23
H 3.37 1.30 0.60
H 2.38 0.74 2.74
H 1.50 2.99 2.15
H 0.12 2.24 1.35

Frequencies (harmonic, cm-1): 19, 31, 50, 83, 89, 111, 119, 139, 141, 180, 187, 195, 211, 232, 253, 272, 279, 304, 335, 348, 363, 377, 406, 421, 434, 452, 460, 476, 501, 506, 529, 558, 572, 642, 664, 671, 676, 747, 764, 779, 796, 823, 835, 860, 864, 888, 894, 917, 924, 936, 953, 956, 967, 984, 990, 995, 1006, 1021, 1025, 1027, 1049, 1052, 1071, 1077, 1094, 1103, 1114, 1116, 1128, 1131, 1140, 1160, 1165, 1171, 1182, 1196, 1210, 1222, 1228, 1233, 1236, 1257, 1263, 1264, 1278, 1287, 1289, 1297, 1300, 1304, 1311, 1331, 1335, 1337, 1343, 1349, 1357, 1361, 1371, 1380, 1382, 1387, 1399, 1401, 1408, 1412, 1414, 1416, 1423, 1431, 1447, 1464, 1483, 1488, 1491, 1495, 1498, 1499, 1501, 1505, 1513, 1517, 1522, 1529, 1538, 2974, 2978, 2992, 2992, 3012, 3015, 3024, 3033, 3035, 3042, 3048, 3050, 3051, 3051, 3054, 3056, 3063, 3067, 3069, 3086, 3090, 3091, 3092, 3094, 3102, 3104, 3104, 3110, 3117, 3117, 3487
Zero-point energy: 306.1 kcal/mol
Entropy at 298.15 K (vibrations below 60 cm^-1 counted as 60): 612.7 J/(mol K)
Rotational constants (GHz): 0.408, 0.198, 0.177

**C#Cn1nnc(Br)n1, C3HBrN4**

9
C#Cn1nnc(Br)n1
C 1.01 -2.05 -1.45
C 0.62 -1.11 -0.81
N 0.19 -0.05 -0.09
N 0.99 0.97 0.24
N 0.26 1.79 0.93
C -0.97 1.23 0.99
Br -2.39 2.01 1.87
N -1.06 0.08 0.36
H 1.36 -2.88 -2.02

Frequencies (harmonic, cm-1): 108, 122, 250, 270, 352, 421, 537, 606, 669, 677, 700, 726, 995, 1056, 1172, 1228, 1319, 1390, 1451, 2231, 3466
Zero-point energy: 28.2 kcal/mol
Entropy at 298.15 K (vibrations below 60 cm^-1 counted as 60): 355.3 J/(mol K)
Rotational constants (GHz): 6.303, 0.663, 0.600

**CC(=O)N/C=N/C[N+](=O)[O-], C4H7N3O3**

17
CC(=O)N/C=N/C[N+](=O)[O-]
C -3.39 -0.01 0.09
C -2.03 0.50 0.49
O -1.84 1.54 1.07
N -0.98 -0.33 0.11
C 0.33 -0.01 0.34
N 1.25 -0.82 0.00
C 2.58 -0.36 0.22
N 3.18 0.13 -1.08
O 4.35 -0.16 -1.29
O 2.47 0.81 -1.80
H -3.46 -0.08 -1.00
H -4.14 0.67 0.46
H -3.55 -1.01 0.50
H -1.16 -1.19 -0.37
H 0.48 0.97 0.80
H 3.24 -1.16 0.55
H 2.66 0.51 0.89

Frequencies (harmonic, cm-1): 26, 35, 44, 72, 118, 145, 257, 313, 355, 375, 464, 558, 577, 628, 636, 644, 755, 914, 971, 988, 1023, 1064, 1080, 1141, 1232, 1251, 1280, 1355, 1374, 1403, 1406, 1475, 1492, 1501, 1524, 1625, 1723, 1796, 3032, 3054, 3126, 3129, 3171, 3181, 3622
Zero-point energy: 80.0 kcal/mol
Entropy at 298.15 K (vibrations below 60 cm^-1 counted as 60): 433.4 J/(mol K)
Rotational constants (GHz): 4.294, 0.496, 0.489